## Geometry and vibrations, computed (isolated molecules, Å, at the energy minimum)

### FC/C=C\OCOc1ccccc1, C10H11FO2

Harmonic vibrations (cm^-1): 6, 34, 46, 53, 108, 174, 202, 272, 302, 324, 417, 429, 510, 533, 545, 608, 629, 702, 704, 765, 767, 795, 836, 908, 941, 956, 980, 994, 999, 1017, 1037, 1046, 1092, 1104, 1125, 1142, 1171, 1197, 1204, 1258, 1265, 1288, 1322, 1354, 1360, 1391, 1435, 1464, 1493, 1520, 1527, 1535, 1640, 1653, 1729, 3066, 3068, 3130, 3134, 3177, 3186, 3194, 3207, 3212, 3214, 3225
Zero-point energy: 5.252 eV
Entropy at 298.15 K (vibrations below 60 cm^-1 counted as 60): 463.0 J/(mol K)
Rotational constants (GHz): 1.564, 0.362, 0.324

24
FC/C=C\OCOc1ccccc1 C10H11FO2
F 2.0133 3.8106 -2.3450
C 1.0440 3.0089 -1.7400
C 1.2759 2.9549 -0.2732
C 1.5606 1.8376 0.3921
O 1.6792 0.6316 -0.2363
C 1.8587 -0.4576 0.6321
O 0.7490 -0.6945 1.4446
C -0.3705 -1.2349 0.8580
C -1.3723 -1.6260 1.7423
C -2.5417 -2.1855 1.2529
C -2.7181 -2.3633 -0.1173
C -1.7145 -1.9667 -0.9889
C -0.5360 -1.3938 -0.5134
H 0.0789 3.4562 -1.9750
H 1.1064 2.0201 -2.1865
H 1.2149 3.8739 0.2904
H 1.7054 1.8214 1.4650
H 2.0746 -1.3117 -0.0071
H 2.6798 -0.2655 1.3212
H -1.2139 -1.4854 2.8016
H -3.3164 -2.4860 1.9438
H -3.6301 -2.7988 -0.4981
H -1.8437 -2.0895 -2.0548
H 0.2165 -1.0562 -1.2086

### CC(=O)Nc1cscc1C#N, C7H6N2OS

Harmonic vibrations (cm^-1): 35, 68, 83, 99, 150, 178, 290, 331, 338, 435, 486, 516, 522, 538, 602, 619, 667, 672, 755, 824, 828, 889, 906, 968, 1019, 1060, 1136, 1182, 1214, 1274, 1394, 1413, 1477, 1486, 1498, 1578, 1603, 1765, 2272, 3056, 3132, 3170, 3262, 3294, 3610
Zero-point energy: 3.267 eV
Entropy at 298.15 K (vibrations below 60 cm^-1 counted as 60): 432.4 J/(mol K)
Rotational constants (GHz): 1.330, 0.766, 0.487

17
CC(=O)Nc1cscc1C#N C7H6N2OS
C -0.0487 -2.5955 1.4584
C 0.4609 -1.1916 1.2597
O 1.2547 -0.6597 2.0085
N -0.0705 -0.5455 0.1713
C 0.2043 0.7681 -0.1984
C 1.0486 1.6552 0.4119
S 1.0645 3.1598 -0.4080
C -0.0500 2.6373 -1.5745
C -0.4305 1.3397 -1.3491
C -1.3527 0.6006 -2.1421
N -2.0910 -0.0760 -2.7266
H -0.3044 -3.0807 0.5186
H -0.9400 -2.5612 2.0837
H 0.7121 -3.1702 1.9757
H -0.7209 -1.0503 -0.4083
H 1.6456 1.4866 1.2880
H -0.3819 3.2832 -2.3686

### O=C(O)CC(=O)/C=C/[C@H]1CO1, C7H8O4

Harmonic vibrations (cm^-1): 7, 47, 65, 93, 129, 149, 205, 310, 347, 405, 407, 473, 592, 636, 641, 774, 812, 845, 860, 881, 895, 958, 965, 970, 1008, 1066, 1100, 1108, 1166, 1175, 1223, 1272, 1280, 1296, 1320, 1388, 1421, 1428, 1472, 1525, 1681, 1734, 1838, 3056, 3094, 3116, 3145, 3175, 3193, 3219, 3460
Zero-point energy: 3.932 eV
Entropy at 298.15 K (vibrations below 60 cm^-1 counted as 60): 438.3 J/(mol K)
Rotational constants (GHz): 3.550, 0.409, 0.377

19
O=C(O)CC(=O)/C=C/[C@H]1CO1 C7H8O4
O -4.2127 1.1871 -1.3530
C -3.0289 1.3813 -1.3629
O -2.4850 2.4355 -1.9657
C -2.0881 0.4030 -0.6681
C -0.6002 0.6550 -0.6860
O -0.1027 1.6273 -1.2357
C 0.2255 -0.3547 0.0058
C 1.5580 -0.2523 0.0174
C 2.4380 -1.2156 0.7015
C 2.4509 -1.3069 2.1689
O 1.8000 -2.2954 1.3738
H -1.5138 2.3925 -1.8466
H -2.4107 0.3259 0.3724
H -2.2742 -0.5854 -1.0933
H -0.2660 -1.1864 0.4928
H 2.0277 0.5778 -0.4977
H 3.3464 -1.4873 0.1760
H 1.7857 -0.6628 2.7293
H 3.3499 -1.6383 2.6710